Calculated heats of reaction (isolated molecules, 298.15 K, from a machine-learned potential, ±3 kJ/mol)

reaction,type,heat of reaction (kJ/mol),Gibbs energy of reaction (kJ/mol),log10 K
CC(C)c1cc(N)nc(N(C)C)n1 + ClCl -> CC(C)c1nc(N(C)C)nc(N)c1Cl + Cl,chlorination of the aromatic ring,-120.1,-117.7,20.6
CC(C)c1cc(N)nc(N(C)C)n1 + O[N+](=O)[O-] -> CC(C)c1nc(N(C)C)nc(N)c1[N+](=O)[O-] + O,nitration of the aromatic ring with nitric acid,-124.5,-117.5,20.6
CC(C)c1nc(F)cc(C#N)n1 + ClCl -> CC(C)c1nc(F)c(Cl)c(C#N)n1 + Cl,chlorination of the aromatic ring,-99.5,-97.4,17.1
CC(C)c1nc(F)cc(C#N)n1 + C -> CCC + Cc1nc(F)cc(C#N)n1,exchange of groups with methane,18.4,7.9,-1.4
CC(C)c1nc(N)cc(S(C)(=O)=O)n1 + C -> CCC + Cc1nc(N)cc(S(C)(=O)=O)n1,exchange of groups with methane,17.6,7.3,-1.3
CC(C)c1nc(N)cc(S(C)(=O)=O)n1 + ClCl -> CC(CCl)c1nc(N)cc(S(C)(=O)=O)n1 + Cl,chlorination of a saturated carbon,-122.7,-119.2,20.9